Reaction thermochemistry (calculated, gas phase, 298.15 K, machine-learned potential, ±0.6 kcal/mol)

{"reaction": "C#CCC(=O)CNC(C)=O + C (methane) ⇌ C#CCC=O + CCNC(C)=O", "type": "exchange of groups with methane", "delta_h_kcal_per_mol": 10.6, "delta_g_kcal_per_mol": 8.0}